## Conformers of C[C@@H]1CC[C@@](CO)(C(=O)O[C@H](C(N)=O)C(F)(F)F)[C@H](S(N)(=O)=O)C1 (computed, isolated molecules, atoms numbered as in the SMILES, hydrogens last, ±0.4 kJ/mol)

conformer,shape,relative energy (kJ/mol)
1,C4-C5-C6-O7 -63°; C5-C6-O7-H35 -86°; C4-C5-C8-O9 -77°; C5-C8-O10-C11 -173°; C8-O10-C11-C12 -83°; hydrogen bond O7-H···O22 2.01 Å; hydrogen bond N13-H···O23 1.98 Å,0.00
2,C4-C5-C6-O7 173°; C5-C6-O7-H35 -58°; C4-C5-C8-O9 73°; C5-C8-O10-C11 172°; C8-O10-C11-C12 -73°; hydrogen bond N21-H···O7 2.01 Å,10.57
3,C4-C5-C6-O7 -174°; C5-C6-O7-H35 -48°; C4-C5-C8-O9 169°; C5-C8-O10-C11 179°; C8-O10-C11-C12 -74°; C1 on C2 axial; C6 on C5 equatorial; C8 on C5 axial; S20 on C19 axial; hydrogen bond O7-H···O9 2.13 Å; hydrogen bond N21-H···O7 2.01 Å,12.37
4,C4-C5-C6-O7 170°; C5-C6-O7-H35 -57°; C4-C5-C8-O9 -113°; C5-C8-O10-C11 168°; C8-O10-C11-C12 -133°; hydrogen bond O7-H···O9 2.03 Å; hydrogen bond N21-H···O7 1.98 Å,14.24
5,C4-C5-C6-O7 43°; C5-C6-O7-H35 68°; C4-C5-C8-O9 75°; C5-C8-O10-C11 170°; C8-O10-C11-C12 -76°,19.06